Geometry, calculated (isolated molecules, Å, at the energy minimum)

25
C8H14O2S
H -0.944 -3.101 2.744
H -0.354 3.092 0.566
H 0.885 -1.808 1.660
H 0.832 0.698 -2.077
H -0.662 2.566 -2.427
C 0.151 0.193 -0.106
H 0.551 -4.044 2.707
C -0.230 -3.599 2.092
H 1.946 2.813 -1.437
O -0.686 -2.070 0.344
H -2.272 1.452 0.179
H -0.745 -4.392 1.553
C -0.691 2.213 -1.397
H -1.068 -1.018 -1.333
C 0.014 3.201 -0.452
C 0.371 -2.609 1.126
S -2.406 1.748 -1.120
H 1.905 2.202 0.238
C 0.487 1.203 -1.175
O 0.156 0.468 1.073
H 0.602 -1.575 -1.200
C -0.249 -1.175 -0.627
H -0.001 4.249 -0.741
H 1.091 -3.101 0.461
C 1.316 2.397 -0.653

Structure: CCOCC(=O)[C@@H]1CC[C@@H]1S

27
C7H17N3
N -2.455 -1.412 1.013
H -2.023 -1.182 -1.001
H 0.470 2.514 -1.385
N 1.783 -1.998 0.645
H 2.566 -1.451 0.976
N -0.556 -0.238 0.202
H 1.930 0.760 0.631
C 1.378 -1.539 -0.680
H 1.030 -1.818 1.298
H -0.096 2.070 1.579
C 0.798 2.281 -0.368
H 2.274 -1.403 -1.287
H -2.010 -1.741 1.860
C -1.473 -1.336 -0.059
H -0.892 -2.252 -0.163
C 0.590 -0.223 -0.715
H -1.002 3.121 0.495
H 1.475 3.078 -0.058
H -3.180 -2.074 0.774
H 0.811 -2.333 -1.163
C 1.515 0.940 -0.364
C -1.287 1.030 0.141
H -2.151 0.941 0.794
H 0.236 -0.078 -1.753
H -1.661 1.194 -0.886
C -0.416 2.203 0.544
H 2.346 0.946 -1.072

Structure: NC[C@@H]1CCCCN1CN

17
C4H6N4O3
C 0.314 0.437 0.489
C -2.176 2.316 -0.976
C 1.789 -2.830 0.387
H 1.614 -3.739 -0.184
N -0.663 0.470 -0.401
N -0.426 2.407 0.686
O -2.383 3.572 -0.608
N 0.476 1.612 1.166
N -1.094 1.723 -0.239
C 0.811 -1.771 -0.043
H 1.669 -3.055 1.444
H 2.811 -2.501 0.214
H -0.222 -2.067 0.133
H 0.918 -1.513 -1.096
H -1.746 3.816 0.082
O 1.089 -0.594 0.745
O -2.780 1.717 -1.799

Structure: CCOc1nnn(C(=O)O)n1